Deprotonation enthalpies (calculated, gas phase, 298.15 K, from a machine-learned potential, ±3 kJ/mol):

CN(CC(F)(F)F)c1nncnc1NO

ion formed: atom, deprotonation enthalpy (kJ/mol)
CN(CC(F)(F)F)c1nncnc1[N-]O: N, 1360.8
CN(CC(F)(F)F)c1nncnc1N[O-]: O, 1416.5

CN(CC(N)=O)C1CCCOCO1

CN(CC([NH-])=O)C1CCCOCO1: N, 1503.9
CN([CH-]C(N)=O)C1CCCOCO1: C, 1556.3

CN(CC(N)=O)Cc1cc(Oc2ccc3ncsc3c2)ncc1F

CN(CC([NH-])=O)Cc1cc(Oc2ccc3ncsc3c2)ncc1F: N, 1469.5
CN([CH-]C(N)=O)Cc1cc(Oc2ccc3ncsc3c2)ncc1F: C, 1499.6

CN(CC1CCNC1)C(=O)O

CN(CC1CCNC1)C(=O)[O-]: O, 1421.9
CN(CC1CC[N-]C1)C(=O)O: N, 1609.3

CN(CC=NO)C(=O)c1ncsn1

CN(CC=N[O-])C(=O)c1ncsn1: O, 1467.5

CN(CC=NOB(O)O)C(N)c1nnno1

CN(CC=NOB([O-])O)C(N)c1nnno1: O, 1487.0
CN(CC=NOB(O)O)C([NH-])c1nnno1: N, 1511.4

CN(CCO)c1nnsn1

CN(CC[O-])c1nnsn1: O, 1524.5

CN(CCOc1nnsn1)CS(N)(=O)=O

CN(CCOc1nnsn1)CS([NH-])(=O)=O: N, 1423.0
CN([CH-]S(N)(=O)=O)CCOc1nnsn1: C, 1527.1

CN(CN(N)P(C)C)C1(Cl)CN1

CN(CN([NH-])P(C)C)C1(Cl)CN1: N, 1548.4

CN(CN)c1cccc(C(N)=O)c1C=NOC(F)(F)F

CN(CN)c1cccc(C([NH-])=O)c1C=NOC(F)(F)F: N, 1443.3

CN(CN)c1nc(NC(=O)N(C)c2nnsn2)nc(C#N)c1N

CN(CN)c1nc(NC(=O)N(C)c2nnsn2)nc(C#N)c1[NH-]: N, 1412.1
CN(CN)c1nc([N-]C(=O)N(C)c2nnsn2)nc(C#N)c1N: N, 1415.3